Heats of reaction, computed (isolated molecules, 298.15 K, ±0.7 kcal/mol)

reaction: type; ΔH (kcal/mol)
- OCc1cnc(S)cn1 + nitric acid, O[N+](=O)[O-] → O=[N+]([O-])c1nc(S)cnc1CO + water, O: nitration of the aromatic ring with nitric acid; -24.9
- OCc1cnc(S)cn1 + nitric acid, O[N+](=O)[O-] → O=[N+]([O-])c1nc(CO)cnc1S + water, O: nitration of the aromatic ring with nitric acid; -25.0